# Electron affinities of radicals, calculated (gas phase, 298.15 K, machine-learned potential, ±2 kJ/mol)

{"radical": "CSC[N]C(=O)C(N)c1ccccc1", "anion": "CSC[N-]C(=O)C(N)c1ccccc1", "electron_affinity_kj_per_mol": 315.2}
{"radical": "CSCNC(=O)[C](N)c1ccccc1", "anion": "CSCNC(=O)[C-](N)c1ccccc1", "electron_affinity_kj_per_mol": 144.3}
{"radical": "CSCNC(=O)C([NH])c1ccccc1", "anion": "CSCNC(=O)C([NH-])c1ccccc1", "electron_affinity_kj_per_mol": 190.4}